Calculated bond strengths (isolated molecules, 298.15 K, machine-learned potential, ±1.6 kJ/mol)

**CSCCl**

bond: radicals formed | bond dissociation enthalpy (kJ/mol)
C-S: C[S] + [CH2]Cl | 296.4
C-S: [CH3] + [S]CCl | 315.3
C-Cl: [CH2]SC + [Cl] | 318.0
C-H: CS[CH]Cl + [H] | 387.3
C-H: [CH2]SCCl + [H] | 398.6

**CSCF**

C-S: [CH3] + FC[S] | 309.7
C-S: C[S] + [CH2]F | 312.5
C-H: [CH2]SCF + [H] | 399.2
C-H: CS[CH]F + [H] | 401.0
C-F: [CH2]SC + [F] | 437.9